**Reaction energies (calculated, gas phase, 298.15 K, ±0.5 to 1.1 kcal/mol)**

reaction	type	reaction enthalpy (kcal/mol)
CC1NC(O)CCS1 ⇌ CC1NC=CCS1 + O	loss of water	13.4
CC(=O)NC(N)C(=O)OCS(C)(=O)=O + ClCl ⇌ CS(=O)(=O)COC(=O)C(N)NC(=O)CCl + Cl	chlorination of a saturated carbon	-25.0
C=CC1CCC1C(C)n1cnc(OC(F)(F)F)n1 + C=CC=C ⇌ CC(C1CCC1C1CC=CCC1)n1cnc(OC(F)(F)F)n1	Diels-Alder reaction with 1,3-butadiene	-38.6
[N-]=[N+]=CC=CCN + Cl ⇌ [N-]=[N+]=CCC(Cl)CN	addition of hydrogen chloride to the C=C bond	-11.6